# Vibrations, computed (gas phase, harmonic)

## COCOC(=O)CN, C4H9NO3

Frequencies (harmonic, cm-1): 35, 61, 82, 140, 157, 202, 224, 302, 354, 443, 539, 576, 712, 901, 923, 956, 976, 996, 1126, 1160, 1184, 1192, 1209, 1231, 1272, 1318, 1395, 1397, 1441, 1471, 1484, 1500, 1520, 1526, 1681, 1792, 3022, 3039, 3063, 3099, 3107, 3146, 3160, 3513, 3589
Zero-point energy: 372 kJ/mol
Entropy at 298.15 K (vibrations below 60 cm^-1 counted as 60): 405.2 J/(mol K)
Rotational constants (GHz): 5.822, 0.920, 0.840

## FC(F)(F)/C(=C/Cl)C1CC1, C6H6ClF3

Frequencies (harmonic, cm-1): 36, 52, 141, 153, 180, 262, 310, 333, 348, 419, 524, 575, 647, 691, 740, 801, 827, 869, 874, 911, 958, 1041, 1068, 1091, 1126, 1146, 1178, 1206, 1214, 1231, 1301, 1351, 1427, 1478, 1519, 1681, 3153, 3156, 3164, 3239, 3243, 3258
Zero-point energy: 293 kJ/mol
Entropy at 298.15 K (vibrations below 60 cm^-1 counted as 60): 411.0 J/(mol K)
Rotational constants (GHz): 1.500, 0.891, 0.636

## C[C@H](C#N)CC=O, C5H7NO

Frequencies (harmonic, cm-1): 79, 148, 166, 200, 224, 278, 344, 524, 554, 666, 718, 860, 906, 972, 979, 1095, 1136, 1160, 1255, 1297, 1349, 1395, 1416, 1420, 1457, 1507, 1514, 1781, 2292, 2946, 3037, 3054, 3071, 3082, 3136, 3153
Zero-point energy: 294 kJ/mol
Entropy at 298.15 K (vibrations below 60 cm^-1 counted as 60): 359.2 J/(mol K)
Rotational constants (GHz): 5.816, 1.550, 1.349

## O=C(Cc1ccc(F)cc1)C[C@H](O)F, C10H10F2O2

Frequencies (harmonic, cm-1): 16, 26, 38, 65, 108, 156, 208, 284, 316, 373, 394, 422, 424, 448, 473, 521, 534, 603, 644, 645, 710, 756, 766, 832, 834, 851, 875, 888, 925, 960, 973, 980, 1035, 1040, 1109, 1129, 1178, 1179, 1219, 1226, 1245, 1269, 1304, 1317, 1324, 1342, 1383, 1403, 1450, 1468, 1474, 1504, 1553, 1643, 1660, 1752, 3053, 3072, 3116, 3122, 3133, 3180, 3182, 3218, 3218, 3682
Zero-point energy: 486 kJ/mol
Entropy at 298.15 K (vibrations below 60 cm^-1 counted as 60): 472.4 J/(mol K)
Rotational constants (GHz): 1.644, 0.296, 0.285

## C#CCC(=C)/C=C/[C@H]1CO1, C9H10O

Frequencies (harmonic, cm-1): 50, 67, 105, 121, 153, 194, 292, 326, 338, 390, 442, 470, 546, 631, 645, 651, 713, 821, 857, 869, 885, 919, 946, 960, 969, 987, 1014, 1097, 1152, 1164, 1193, 1224, 1273, 1278, 1321, 1330, 1362, 1421, 1459, 1482, 1528, 1664, 1707, 2175, 3042, 3095, 3108, 3138, 3145, 3149, 3174, 3204, 3241, 3464
Zero-point energy: 424 kJ/mol
Entropy at 298.15 K (vibrations below 60 cm^-1 counted as 60): 423.1 J/(mol K)
Rotational constants (GHz): 2.020, 0.744, 0.589

## C#CCC(=C)/C=C\[C@H]1CO1, C9H10O

Frequencies (harmonic, cm-1): 31, 48, 78, 135, 172, 208, 306, 323, 329, 393, 402, 520, 571, 646, 655, 662, 724, 807, 832, 846, 902, 942, 948, 959, 968, 992, 1000, 1102, 1137, 1160, 1183, 1216, 1245, 1267, 1283, 1359, 1373, 1444, 1472, 1479, 1528, 1687, 1696, 2181, 3029, 3061, 3108, 3137, 3153, 3167, 3176, 3203, 3249, 3464
Zero-point energy: 424 kJ/mol
Entropy at 298.15 K (vibrations below 60 cm^-1 counted as 60): 422.7 J/(mol K)
Rotational constants (GHz): 3.675, 0.561, 0.531